**Bond strengths, calculated (gas phase, 298.15 K, some bonds left out, from a machine-learned potential, ±0.02 eV)**

COc1ccc(C(=O)CCC(=O)SC)cc1:

bond,radicals formed,bond dissociation enthalpy (eV)
C-O,[CH3] + CSC(=O)CCC(=O)c1ccc([O])cc1,2.876
C-O,C[O] + CSC(=O)CCC(=O)c1cc[c]cc1,4.466
C-C,COc1cc[c]cc1 + CSC(=O)CC[C]=O,4.391
C-C,COc1ccc([C]=O)cc1 + [CH2]CC(=O)SC,3.696
C-C,[CH2]C(=O)c1ccc(OC)cc1 + [CH2]C(=O)SC,3.503
C-C,[CH2]CC(=O)c1ccc(OC)cc1 + CS[C]=O,3.649
C-S,COc1ccc(C(=O)CC[C]=O)cc1 + C[S],3.285
C-S,COc1ccc(C(=O)CCC(=O)[S])cc1 + [CH3],3.365
C-H,[CH2]Oc1ccc(C(=O)CCC(=O)SC)cc1 + [H],4.253
C-H,COc1[c]cc(C(=O)CCC(=O)SC)cc1 + [H],4.877
C-H,COc1c[c]c(C(=O)CCC(=O)SC)cc1 + [H],4.837
C-H,COc1ccc(C(=O)[CH]CC(=O)SC)cc1 + [H],4.056
C-H,COc1ccc(C(=O)C[CH]C(=O)SC)cc1 + [H],4.045
C-H,[CH2]SC(=O)CCC(=O)c1ccc(OC)cc1 + [H],4.146

COc1ccc(C(=O)CCC=O)cc1:

bond,radicals formed,bond dissociation enthalpy (eV)
C-O,[CH3] + [O]c1ccc(C(=O)CCC=O)cc1,2.874
C-O,C[O] + O=CCCC(=O)c1cc[c]cc1,4.465
C-C,COc1cc[c]cc1 + O=[C]CCC=O,4.388
C-C,COc1ccc([C]=O)cc1 + [CH2]CC=O,3.678
C-C,[CH2]C(=O)c1ccc(OC)cc1 + [CH2]C=O,3.422
C-C,[CH2]CC(=O)c1ccc(OC)cc1 + [CH]=O,3.679
C-H,[CH2]Oc1ccc(C(=O)CCC=O)cc1 + [H],4.253
C-H,COc1[c]cc(C(=O)CCC=O)cc1 + [H],4.889
C-H,COc1c[c]c(C(=O)CCC=O)cc1 + [H],4.834
C-H,COc1ccc(C(=O)[CH]CC=O)cc1 + [H],4.042
C-H,COc1ccc(C(=O)C[CH]C=O)cc1 + [H],3.968
C-H,COc1ccc(C(=O)CC[C]=O)cc1 + [H],3.901

CP(C)C(=O)CCC(=O)C(C)(C)C:

bond,radicals formed,bond dissociation enthalpy (eV)
C-P,[CH3] + C[P]C(=O)CCC(=O)C(C)(C)C,3.195
C-P,C[P]C + CC(C)(C)C(=O)CC[C]=O,2.857
C-C,CP(C)[C]=O + [CH2]CC(=O)C(C)(C)C,3.467
C-C,[CH2]C(=O)P(C)C + [CH2]C(=O)C(C)(C)C,3.511
C-C,[CH2]CC(=O)P(C)C + CC(C)(C)[C]=O,3.705
C-C,CP(C)C(=O)CC[C]=O + C[C](C)C,3.552
C-C,C[C](C)C(=O)CCC(=O)P(C)C + [CH3],3.383
C-H,[CH2]P(C)C(=O)CCC(=O)C(C)(C)C + [H],4.246
C-H,CP(C)C(=O)[CH]CC(=O)C(C)(C)C + [H],4.071
C-H,CP(C)C(=O)C[CH]C(=O)C(C)(C)C + [H],4.041
C-H,[CH2]C(C)(C)C(=O)CCC(=O)P(C)C + [H],4.400

CP(C)C(=O)CCC(=O)C1CO1:

bond,radicals formed,bond dissociation enthalpy (eV)
C-P,[CH3] + C[P]C(=O)CCC(=O)C1CO1,3.187
C-P,C[P]C + O=[C]CCC(=O)C1CO1,2.864
C-C,CP(C)[C]=O + [CH2]CC(=O)C1CO1,3.467
C-C,[CH2]C(=O)P(C)C + [CH2]C(=O)C1CO1,3.503
C-C,[CH2]CC(=O)P(C)C + O=[C]C1CO1,3.882
C-C,CP(C)C(=O)CC[C]=O + [CH]1CO1,3.951
C-H,[CH2]P(C)C(=O)CCC(=O)C1CO1 + [H],4.265
C-H,CP(C)C(=O)[CH]CC(=O)C1CO1 + [H],4.065
C-H,CP(C)C(=O)C[CH]C(=O)C1CO1 + [H],4.076
C-H,CP(C)C(=O)CCC(=O)[C]1CO1 + [H],4.295
C-H,CP(C)C(=O)CCC(=O)C1[CH]O1 + [H],4.526

CP(C)C(=O)CCC=O:

bond,radicals formed,bond dissociation enthalpy (eV)
C-P,[CH3] + C[P]C(=O)CCC=O,3.192
C-P,C[P]C + O=[C]CCC=O,2.857
C-C,CP(C)[C]=O + [CH2]CC=O,3.411
C-C,[CH2]C(=O)P(C)C + [CH2]C=O,3.426
C-C,[CH2]CC(=O)P(C)C + [CH]=O,3.724
C-H,[CH2]P(C)C(=O)CCC=O + [H],4.250
C-H,CP(C)C(=O)[CH]CC=O + [H],4.058
C-H,CP(C)C(=O)C[CH]C=O + [H],4.020
C-H,CP(C)C(=O)CC[C]=O + [H],3.918

CS(=O)(=O)C(=O)CCC(=O)[SiH3]:

bond,radicals formed,bond dissociation enthalpy (eV)
C-S,[CH3] + O=C([SiH3])CCC(=O)[S](=O)=O,2.943
C-S,C[S](=O)=O + O=[C]CCC(=O)[SiH3],2.605
C-C,[CH2]C(=O)S(C)(=O)=O + [CH2]C(=O)[SiH3],3.386
C-C,[CH2]CC(=O)S(C)(=O)=O + O=[C][SiH3],3.285
C-Si,CS(=O)(=O)C(=O)CC[C]=O + [SiH3],3.111
C-H,[CH2]S(=O)(=O)C(=O)CCC(=O)[SiH3] + [H],4.569
C-H,CS(=O)(=O)C(=O)[CH]CC(=O)[SiH3] + [H],4.002
C-H,CS(=O)(=O)C(=O)C[CH]C(=O)[SiH3] + [H],4.019
Si-H,CS(=O)(=O)C(=O)CCC(=O)[SiH2] + [H],3.871